Molecules relaxed and distorted: computed positions (pm); atoms in the order of the SMILES, hydrogens last

## C=C(C)[C@@H](O)[C@H](O)C[SiH3]

40 zJ higher:
23
positions
C 154.7 -219.9 17.7
C 47.6 -156.6 -35.4
C -89.1 -220.7 -27.4
C 57.5 -24.4 -100.1
O 16.4 -33.7 -235.1
C -22.7 84.5 -37.2
O -6.2 204.7 -110.7
C 10.3 110.0 106.4
Si -74.9 259.5 174.9
H 147.2 -318.2 62.6
H 256.3 -177.3 10.6
H -137.5 -219.1 -126.4
H -85.2 -325.9 4.7
H -155.5 -168.0 38.9
H 167.5 7.8 -97.5
H 73.9 -91.5 -280.9
H -130.9 52.5 -41.9
H -16.2 184.4 -201.3
H -13.7 21.4 169.3
H 116.9 124.8 117.4
H -73.3 261.9 319.3
H -221.2 260.3 137.0
H -18.4 386.0 126.7

Relaxed:
23
positions
C 155.4 -221.5 16.4
C 47.4 -160.5 -32.8
C -89.7 -221.1 -26.8
C 60.9 -26.2 -99.3
O 18.8 -32.0 -236.1
C -25.3 83.0 -37.2
O -6.0 203.8 -109.0
C 8.9 110.4 107.9
Si -79.4 262.5 173.9
H 148.7 -318.5 63.7
H 253.1 -175.3 10.8
H -137.4 -217.9 -124.6
H -84.8 -324.4 6.9
H -153.9 -165.8 42.2
H 165.1 7.0 -93.9
H 77.1 -92.4 -282.7
H -130.2 52.2 -45.5
H -15.0 182.2 -202.4
H -18.1 24.1 169.0
H 116.8 124.2 118.1
H -71.5 261.6 321.5
H -221.8 257.3 134.9
H -19.3 387.6 125.0

## CC(C)CN(C)C(=O)CN(C)C

1717 zJ higher:
32
positions
C -278.9 122.3 135.0
C -162.1 168.5 40.9
C -199.5 129.3 -109.1
C -12.7 88.8 74.8
N 76.9 101.4 -5.8
C 146.5 244.2 -11.5
C 126.6 33.8 -106.2
O 205.7 72.4 -180.7
C 63.9 -140.5 -112.9
N 100.1 -192.4 10.7
C 20.4 -325.9 -25.0
C 239.5 -205.2 33.5
H -347.9 179.3 118.5
H -299.0 16.5 130.6
H -222.6 177.5 233.4
H -129.8 266.5 55.9
H -240.0 24.9 -113.9
H -296.9 189.5 -119.7
H -112.2 169.6 -155.2
H -55.7 -12.0 97.0
H -6.2 105.8 197.1
H 126.3 273.1 103.9
H 258.0 229.5 -40.3
H 64.8 309.6 -70.5
H 106.2 -162.3 -193.6
H -46.4 -96.6 -133.9
H 74.1 -385.1 -100.9
H -64.9 -321.8 2.8
H 42.3 -385.7 82.1
H 259.9 -244.0 123.8
H 292.6 -108.6 38.5
H 294.5 -268.7 -48.1

Relaxed:
32
positions
C -266.7 133.0 145.2
C -157.1 161.9 43.5
C -204.5 132.2 -98.0
C -33.0 80.1 79.4
N 80.9 106.4 -6.7
C 137.7 239.8 -1.4
C 125.4 23.5 -104.6
O 210.0 58.9 -185.7
C 69.1 -117.9 -110.7
N 95.2 -195.0 9.9
C 30.7 -324.8 0.2
C 238.2 -211.2 30.3
H -356.2 191.5 124.2
H -294.4 27.4 142.4
H -234.1 156.4 246.6
H -131.4 267.9 49.9
H -236.3 28.0 -106.4
H -289.7 194.7 -124.3
H -125.8 149.7 -171.4
H -55.1 -26.2 76.8
H -3.5 103.1 182.3
H 130.8 276.4 100.9
H 241.5 235.6 -32.7
H 85.1 309.0 -67.3
H 114.9 -163.6 -199.4
H -38.7 -114.2 -126.9
H 68.1 -383.7 -84.9
H -76.7 -311.7 -11.9
H 48.7 -381.3 91.5
H 255.3 -267.0 122.2
H 285.9 -113.8 39.6
H 286.0 -264.9 -53.0